Effects of one substituent (calculated, gas phase, 298.15 K, machine-learned potential, ±0.02 eV):

Bond dissociation enthalpy

| substituent | molecule | product | bond dissociation enthalpy (eV) |
| --- | --- | --- | --- |
| trimethylsilyl | C[Si](C)(C)C1CC=CC(=O)C1 | C[Si](C)(C)C1CC=[C]C(=O)C1 + [H] | 4.878 |
| dihydroxyboryl | O=C1C=CCC(B(O)O)C1 | O=C1[C]=CCC(B(O)O)C1 + [H] | 4.888 |
| isopropenyl | C=C(C)C1CC=CC(=O)C1 | C=C(C)C1CC=[C]C(=O)C1 + [H] | 4.895 |
| tert-butyl | CC(C)(C)C1CC=CC(=O)C1 | CC(C)(C)C1CC=[C]C(=O)C1 + [H] | 4.899 |
| acetamido | CC(=O)NC1CC=CC(=O)C1 | CC(=O)NC1CC=[C]C(=O)C1 + [H] | 4.900 |
| ethyl | CCC1CC=CC(=O)C1 | CCC1CC=[C]C(=O)C1 + [H] | 4.900 |
| hydroxymethyl | O=C1C=CCC(CO)C1 | O=C1[C]=CCC(CO)C1 + [H] | 4.900 |
| benzyl | O=C1C=CCC(Cc2ccccc2)C1 | O=C1[C]=CCC(Cc2ccccc2)C1 + [H] | 4.901 |
| vinyl | C=CC1CC=CC(=O)C1 | C=CC1CC=[C]C(=O)C1 + [H] | 4.901 |
| isopropyl | CC(C)C1CC=CC(=O)C1 | CC(C)C1CC=[C]C(=O)C1 + [H] | 4.902 |
| 2-thienyl | O=C1C=CCC(c2cccs2)C1 | O=C1[C]=CCC(c2cccs2)C1 + [H] | 4.904 |
| 2-oxopropyl | CC(=O)CC1CC=CC(=O)C1 | CC(=O)CC1CC=[C]C(=O)C1 + [H] | 4.905 |
| methylthio | CSC1CC=CC(=O)C1 | CSC1CC=[C]C(=O)C1 + [H] | 4.908 |
| carboxymethyl | O=C(O)CC1CC=CC(=O)C1 | O=C(O)CC1CC=[C]C(=O)C1 + [H] | 4.908 |
| cyanomethyl | N#CCC1CC=CC(=O)C1 | N#CCC1CC=[C]C(=O)C1 + [H] | 4.915 |
| hydroxy | O=C1C=CCC(O)C1 | O=C1[C]=CCC(O)C1 + [H] | 4.919 |
| bromo | O=C1C=CCC(Br)C1 | O=C1[C]=CCC(Br)C1 + [H] | 4.921 |
| phenoxy | O=C1C=CCC(Oc2ccccc2)C1 | O=C1[C]=CCC(Oc2ccccc2)C1 + [H] | 4.922 |
| fluoro | O=C1C=CCC(F)C1 | O=C1[C]=CCC(F)C1 + [H] | 4.930 |
| trifluoromethoxy | O=C1C=CCC(OC(F)(F)F)C1 | O=C1[C]=CCC(OC(F)(F)F)C1 + [H] | 4.935 |

| substituent | molecule | product | bond dissociation enthalpy (eV) |
| --- | --- | --- | --- |
| phenyl | Sc1ccc(-c2ccccc2)o1 | Sc1c[c]c(-c2ccccc2)o1 + [H] | 5.178 |
| 4-cyanophenyl | N#Cc1ccc(-c2ccc(S)o2)cc1 | N#Cc1ccc(-c2[c]cc(S)o2)cc1 + [H] | 5.182 |
| carbamoyl | NC(=O)c1ccc(S)o1 | NC(=O)c1[c]cc(S)o1 + [H] | 5.192 |
| H | 2-mercaptofuran (Sc1ccco1) | Sc1c[c]co1 + [H] | 5.195 |
| vinyl | C=Cc1ccc(S)o1 | C=Cc1[c]cc(S)o1 + [H] | 5.195 |
| carboxymethyl | O=C(O)Cc1ccc(S)o1 | O=C(O)Cc1[c]cc(S)o1 + [H] | 5.196 |
| 2-hydroxyethyl | OCCc1ccc(S)o1 | OCCc1[c]cc(S)o1 + [H] | 5.200 |
| 2-furyl | Sc1ccc(-c2ccco2)o1 | Sc1c[c]c(-c2ccco2)o1 + [H] | 5.203 |
| mercapto | Sc1ccc(S)o1 | Sc1[c]cc(S)o1 + [H] | 5.203 |
| dimethylamino | CN(C)c1ccc(S)o1 | CN(C)c1[c]cc(S)o1 + [H] | 5.210 |
| benzyl | Sc1ccc(Cc2ccccc2)o1 | Sc1c[c]c(Cc2ccccc2)o1 + [H] | 5.213 |
| amino | Nc1ccc(S)o1 | Nc1[c]cc(S)o1 + [H] | 5.224 |
| methoxycarbonyl | COC(=O)c1ccc(S)o1 | COC(=O)c1[c]cc(S)o1 + [H] | 5.226 |
| methoxy | COc1ccc(S)o1 | COc1[c]cc(S)o1 + [H] | 5.232 |
| acetoxy | CC(=O)Oc1ccc(S)o1 | CC(=O)Oc1[c]cc(S)o1 + [H] | 5.243 |
| trifluoromethyl | FC(F)(F)c1ccc(S)o1 | FC(F)(F)c1[c]cc(S)o1 + [H] | 5.248 |
| carboxy | O=C(O)c1ccc(S)o1 | O=C(O)c1[c]cc(S)o1 + [H] | 5.249 |
| methylsulfonyl | CS(=O)(=O)c1ccc(S)o1 | CS(=O)(=O)c1[c]cc(S)o1 + [H] | 5.274 |

Loss of water

| substituent | molecule | product | reaction enthalpy (eV) |
| --- | --- | --- | --- |
| dihydroxyboryl | C[Si](C)(C)CC(O)B(O)O | C[Si](C)(C)C=CB(O)O + O | 0.273 |
| cyano | C[Si](C)(C)CC(O)C#N | C[Si](C)(C)C=CC#N + O | 0.283 |
| 4-aminophenyl | C[Si](C)(C)CC(O)c1ccc(N)cc1 | C[Si](C)(C)C=Cc1ccc(N)cc1 + O | 0.335 |
| 4-fluorophenyl | C[Si](C)(C)CC(O)c1ccc(F)cc1 | C[Si](C)(C)C=Cc1ccc(F)cc1 + O | 0.337 |
| H | C[Si](C)(C)CCO | C=C[Si](C)(C)C + O | 0.385 |
| hydroxy | C[Si](C)(C)CC(O)O | C[Si](C)(C)C=CO + O | 0.575 |